# Bond dissociation enthalpy by substituent (computed, gas phase, 298.15 K, from a machine-learned potential, ±1.9 kJ/mol)

substituent: molecule, product, bond dissociation enthalpy (kJ/mol)
bromo: CC(Br)CC1CC1, CC(Br)[CH]C1CC1 + [H], 392.4
methylsulfonyl: CC(CC1CC1)S(C)(=O)=O, CC([CH]C1CC1)S(C)(=O)=O + [H], 397.5
tert-butyl: CC(CC1CC1)C(C)(C)C, CC([CH]C1CC1)C(C)(C)C + [H], 399.2
hydroxymethyl: CC(CO)CC1CC1, CC([CH]C1CC1)CO + [H], 400.4
chloro: CC(Cl)CC1CC1, CC(Cl)[CH]C1CC1 + [H], 401.4
isopropyl: CC(C)C(C)CC1CC1, CC(C)C(C)[CH]C1CC1 + [H], 402.3
methylthio: CSC(C)CC1CC1, CSC(C)[CH]C1CC1 + [H], 402.8
formyl: CC(C=O)CC1CC1, CC([CH]C1CC1)C=O + [H], 403.2
dimethylamino: CC(CC1CC1)N(C)C, CC([CH]C1CC1)N(C)C + [H], 403.3
ethyl: CCC(C)CC1CC1, CCC(C)[CH]C1CC1 + [H], 403.6
carbamoyl: CC(CC1CC1)C(N)=O, CC([CH]C1CC1)C(N)=O + [H], 404.8
methylsulfonyloxy: CC(CC1CC1)OS(C)(=O)=O, CC([CH]C1CC1)OS(C)(=O)=O + [H], 405.1
aminomethyl: CC(CN)CC1CC1, CC([CH]C1CC1)CN + [H], 405.4
methoxy: COC(C)CC1CC1, COC(C)[CH]C1CC1 + [H], 405.4
acetyl: CC(=O)C(C)CC1CC1, CC(=O)C(C)[CH]C1CC1 + [H], 406.0
mercapto: CC(S)CC1CC1, CC(S)[CH]C1CC1 + [H], 406.0
diazomethyl: CC(C=[N+]=[N-])CC1CC1, CC([CH]C1CC1)C=[N+]=[N-] + [H], 406.2
methyl: CC(C)CC1CC1, CC(C)[CH]C1CC1 + [H], 406.5
phosphonooxy: CC(CC1CC1)OP(=O)(O)O, CC([CH]C1CC1)OP(=O)(O)O + [H], 406.6
H: CCCC1CC1, CC[CH]C1CC1 + [H], 406.8
acetoxy: CC(=O)OC(C)CC1CC1, CC(=O)OC(C)[CH]C1CC1 + [H], 407.2
cyclopropyl: CC(CC1CC1)C1CC1, CC([CH]C1CC1)C1CC1 + [H], 407.2
nitro: CC(CC1CC1)[N+](=O)[O-], CC([CH]C1CC1)[N+](=O)[O-] + [H], 407.5
acetamido: CC(=O)NC(C)CC1CC1, CC(=O)NC(C)[CH]C1CC1 + [H], 407.6
benzyl: CC(Cc1ccccc1)CC1CC1, CC([CH]C1CC1)Cc1ccccc1 + [H], 408.2
phenyl: CC(CC1CC1)c1ccccc1, CC([CH]C1CC1)c1ccccc1 + [H], 408.8
fluoro: CC(F)CC1CC1, CC(F)[CH]C1CC1 + [H], 408.9
trifluoromethyl: CC(CC1CC1)C(F)(F)F, CC([CH]C1CC1)C(F)(F)F + [H], 409.0
carboxy: CC(CC1CC1)C(=O)O, CC([CH]C1CC1)C(=O)O + [H], 409.8
vinyl: C=CC(C)CC1CC1, C=CC(C)[CH]C1CC1 + [H], 410.2
hydroxy: CC(O)CC1CC1, CC(O)[CH]C1CC1 + [H], 410.4
amino: CC(N)CC1CC1, CC(N)[CH]C1CC1 + [H], 410.8
methoxycarbonyl: COC(=O)C(C)CC1CC1, COC(=O)C(C)[CH]C1CC1 + [H], 411.6
ethynyl: C#CC(C)CC1CC1, C#CC(C)[CH]C1CC1 + [H], 412.0
cyano: CC(C#N)CC1CC1, CC(C#N)[CH]C1CC1 + [H], 412.5

methylsulfonyl: CS(=O)(=O)CC(O)Br, CS(=O)(=O)C[C](O)Br + [H], 394.5
tert-butyl: CC(C)(C)CC(O)Br, CC(C)(C)C[C](O)Br + [H], 395.9
H: CC(O)Br, C[C](O)Br + [H], 397.5
4-cyanophenyl: N#Cc1ccc(CC(O)Br)cc1, N#Cc1ccc(C[C](O)Br)cc1 + [H], 398.8
allyl: C=CCCC(O)Br, C=CCC[C](O)Br + [H], 399.2
acetyl: CC(=O)CC(O)Br, CC(=O)C[C](O)Br + [H], 404.6
trifluoromethoxy: OC(Br)COC(F)(F)F, O[C](Br)COC(F)(F)F + [H], 404.7
vinyl: C=CCC(O)Br, C=CC[C](O)Br + [H], 405.5
chloro: OC(Br)CCl, O[C](Br)CCl + [H], 405.9

fluoro: COCOCF, [CH2]OC + [O]CF, 362.2
acetoxy: COCOCOC(C)=O, [CH2]OC + CC(=O)OC[O], 362.9
dihydroxyboryl: COCOCB(O)O, [CH2]OC + [O]CB(O)O, 363.0
methoxy: COCOCOC, [CH2]OC + COC[O], 367.1
acetyl: COCOCC(C)=O, [CH2]OC + CC(=O)C[O], 367.4
methylthio: COCOCSC, [CH2]OC + CSC[O], 367.4
hydroxy: COCOCO, [CH2]OC + [O]CO, 367.7
trifluoromethoxy: COCOCOC(F)(F)F, [CH2]OC + [O]COC(F)(F)F, 367.9
dimethylamino: COCOCN(C)C, [CH2]OC + CN(C)C[O], 368.5
tert-butyl: COCOCC(C)(C)C, [CH2]OC + CC(C)(C)C[O], 369.5
cyclopropyl: COCOCC1CC1, [CH2]OC + [O]CC1CC1, 369.5
amino: COCOCN, [CH2]OC + NC[O], 369.6
carbamoyl: COCOCC(N)=O, [CH2]OC + NC(=O)C[O], 369.6
cyclobutyl: COCOCC1CCC1, [CH2]OC + [O]CC1CCC1, 369.8
chloro: COCOCCl, [CH2]OC + [O]CCl, 370.4
methoxymethyl: COCCOCOC, COCC[O] + [CH2]OC, 370.6
H: COCOC, C[O] + [CH2]OC, 371.0
propargyl: C#CCCOCOC, C#CCC[O] + [CH2]OC, 371.1
isopropyl: COCOCC(C)C, [CH2]OC + CC(C)C[O], 371.3
bromo: COCOCBr, [CH2]OC + [O]CBr, 371.4
methyl: CCOCOC, CC[O] + [CH2]OC, 371.5
ethyl: CCCOCOC, CCC[O] + [CH2]OC, 371.6
mercapto: COCOCS, [CH2]OC + [O]CS, 371.7
isopropenyl: C=C(C)COCOC, C=C(C)C[O] + [CH2]OC, 372.0
phenyl: COCOCc1ccccc1, [CH2]OC + [O]Cc1ccccc1, 372.1
aminomethyl: COCOCCN, [CH2]OC + NCC[O], 372.5
acetamido: COCOCNC(C)=O, [CH2]OC + CC(=O)NC[O], 372.8
4-nitrophenyl: COCOCc1ccc([N+](=O)[O-])cc1, [CH2]OC + [O]Cc1ccc([N+](=O)[O-])cc1, 373.0
difluoromethyl: COCOCC(F)F, [CH2]OC + [O]CC(F)F, 375.0
benzyl: COCOCCc1ccccc1, [CH2]OC + [O]CCc1ccccc1, 375.2
2-furyl: COCOCc1ccco1, [CH2]OC + [O]Cc1ccco1, 375.4
trifluoromethyl: COCOCC(F)(F)F, [CH2]OC + [O]CC(F)(F)F, 375.6
ethynyl: C#CCOCOC, C#CC[O] + [CH2]OC, 376.3
hydroxymethyl: COCOCCO, [CH2]OC + [O]CCO, 376.3
carboxy: COCOCC(=O)O, [CH2]OC + [O]CC(=O)O, 376.9
2-thienyl: COCOCc1cccs1, [CH2]OC + [O]Cc1cccs1, 377.9
nitro: COCOC[N+](=O)[O-], [CH2]OC + [O]C[N+](=O)[O-], 378.2
methoxycarbonyl: COCOCC(=O)OC, [CH2]OC + COC(=O)C[O], 379.2
cyano: COCOCC#N, [CH2]OC + N#CC[O], 382.0
methylsulfonyl: COCOCS(C)(=O)=O, [CH2]OC + CS(=O)(=O)C[O], 382.9